A distorted molecule, calculated positions (Å) and forces (meV/Å, ±9). Atoms in the order of the SMILES, hydrogens last

C=C[C@H](N/C=C/C1CC1)C(C)=O

Energy above the relaxed shape: 2342 meV

27
positions, forces
C 0.082 1.411 2.452 17 26 -11
C 0.064 1.861 1.200 -7 -14 14
C -0.746 1.245 0.089 6 3 -14
N 0.046 0.990 -1.078 -60 -16 -16
C 0.767 -0.189 -1.186 13 143 42
C 1.045 -1.057 -0.202 429 939 -339
C 1.863 -2.276 -0.408 667 4033 344
C 1.854 -3.007 -1.719 602 2020 -3794
C 1.052 -3.369 -0.655 4636 -9451 5194
C -1.910 2.161 -0.299 0 -5 -19
C -2.808 2.633 0.809 -21 12 -2
O -2.089 2.478 -1.454 -2 -5 15
H -0.489 0.539 2.744 -14 -16 5
H 0.675 1.896 3.214 0 -6 4
H 0.660 2.719 0.911 6 8 -1
H -1.208 0.320 0.472 -3 13 4
H -0.403 1.311 -1.921 -31 7 -16
H 1.154 -0.366 -2.182 22 10 27
H 0.705 -0.863 0.808 3 -79 10
H 2.810 -2.290 0.118 -308 -468 250
H 1.207 -2.634 -2.499 563 674 -545
H 2.781 -3.438 -2.065 -301 -498 244
H 1.675 -4.471 -0.049 -1905 2678 -1476
H 0.115 -3.634 -0.496 -4319 -4 74
H -2.974 1.848 1.544 2 1 -1
H -3.749 2.974 0.388 15 -2 9
H -2.324 3.461 1.328 -4 -4 1